## Bonds broken and formed, computed (gas phase, 298.15 K, bond dissociation enthalpies in kcal/mol, machine-learned potential, ±0.5 kcal/mol)

NC(CO)CC(=O)O + hydrogen bromide, Br -> O=C(O)Br + CC(N)CO
Broken: C-C in NC(CO)CC(=O)O 94.1, Br-H in hydrogen bromide, Br 87.2
Formed: C-Br in O=C(O)Br 68.8, C-H in CC(N)CO 101.8
ΔH = 181.3 - 170.6 = 10.7 kcal/mol